**Reaction enthalpies from bond strengths (computed, gas phase, 298.15 K, bond dissociation enthalpies in kcal/mol, ±0.5 kcal/mol)**

CSc1csc(NC(C)=O)n1 + ClCl -> Cl + CC(=O)Nc1nc(SCCl)cs1; broken H-C in CSc1csc(NC(C)=O)n1 94.7, Cl-Cl in ClCl 57.8; formed H-Cl in Cl 103.0, C-Cl in CC(=O)Nc1nc(SCCl)cs1 76.9; ΔH 152.5 - 179.9 = -27.4 kcal/mol

C=Cc1ccc(N)nn1 + F -> Nc1ccc(F)nn1 + C=C; broken C-C in C=Cc1ccc(N)nn1 114.3, F-H in F 136.3; formed C-F in Nc1ccc(F)nn1 125.2, C-H in C=C 110.5; ΔH 250.6 - 235.7 = 14.9 kcal/mol